Computed reaction enthalpies from bond strengths (gas phase, 298.15 K, bond dissociation enthalpies in kcal/mol, from a machine-learned potential, ±0.5 kcal/mol)

CC(=O)OC1CCN=N1 + S (hydrogen sulfide) -> CC(=O)OS + C1CN=NC1; broken O-C in CC(=O)OC1CCN=N1 75.1, S-H in S (hydrogen sulfide) 90.9; formed O-S in CC(=O)OS 61.0, C-H in C1CN=NC1 85.8; ΔH 166.0 - 146.8 = 19.2 kcal/mol

C=CCc1ccncn1 + F (hydrogen fluoride) -> C=CCF + c1cncnc1 (pyrimidine); broken C-C in C=CCc1ccncn1 84.6, F-H in F (hydrogen fluoride) 136.3; formed C-F in C=CCF 97.3, C-H in c1cncnc1 (pyrimidine) 106.6; ΔH 220.9 - 203.9 = 17.0 kcal/mol